Proton affinities, computed (gas phase, 298.15 K, ±1.8 kJ/mol)

NNC(N)=O:

ion formed,atom,proton affinity (kJ/mol)
NNC(N)=[OH+],O,904.1
NC(=O)N[NH3+],N,872.1

N#CN1CC(O)CC1=O:

ion formed,atom,proton affinity (kJ/mol)
[NH+]#CN1CC(O)CC1=O,N,827.2
N#CN1CC(O)CC1=[OH+],O,814.4
N#CN1CC([OH2+])CC1=O,O,707.7